Molecules relaxed and distorted, calculated positions (Å). Atoms in the order of the SMILES, hydrogens last

C=CCCC(=O)OCC=C

Relaxed:
22
positions
C -0.580 -0.924 -3.998
C -0.603 -1.053 -2.673
C -1.633 -0.427 -1.785
C -1.024 0.601 -0.836
C -0.107 -0.027 0.182
O -0.109 -1.192 0.493
O 0.712 0.887 0.725
C 1.605 0.388 1.745
C 0.912 0.247 3.058
C 1.259 0.953 4.132
H -1.338 -0.357 -4.522
H 0.194 -1.386 -4.593
H 0.167 -1.633 -2.179
H -2.394 0.061 -2.396
H -2.123 -1.199 -1.191
H -0.471 1.367 -1.378
H -1.805 1.115 -0.272
H 2.400 1.126 1.802
H 2.007 -0.567 1.409
H 0.110 -0.479 3.107
H 2.062 1.678 4.089
H 0.760 0.821 5.080

1.683 eV higher:
22
positions
C -0.638 -0.918 -3.953
C -0.516 -1.015 -2.678
C -1.562 -0.381 -1.756
C -1.013 0.534 -0.826
C -0.057 -0.033 0.210
O -0.119 -1.146 0.470
O 0.689 0.918 0.710
C 1.616 0.371 1.750
C 0.961 0.253 3.065
C 1.275 0.917 4.078
H -1.270 -0.414 -4.461
H 0.104 -1.355 -4.599
H 0.193 -1.621 -2.205
H -2.405 0.031 -2.346
H -2.096 -1.179 -1.179
H -0.500 1.418 -1.393
H -1.791 1.140 -0.254
H 2.442 1.195 1.779
H 2.037 -0.547 1.402
H 0.115 -0.432 3.117
H 2.086 1.673 4.040
H 0.741 0.790 5.066

C=C/C=C(/C#N)C(=O)Cl

3.710 eV higher:
13
positions
C 1.297 -2.153 -0.437
C 0.746 -1.005 -0.598
C -0.118 -0.437 0.307
C -0.566 0.806 0.452
C -1.462 1.072 1.620
N -1.984 1.188 2.722
C -0.466 2.005 -0.496
O 0.189 1.647 -1.506
Cl -1.226 3.538 -0.411
H 1.055 -2.652 0.185
H 1.838 -2.604 -1.411
H 1.051 -0.414 -1.590
H -0.306 -1.031 1.120

Relaxed:
13
positions
C 1.274 -2.173 -0.575
C 0.801 -0.920 -0.668
C -0.059 -0.401 0.370
C -0.632 0.826 0.457
C -1.451 1.104 1.600
N -2.104 1.278 2.540
C -0.447 1.883 -0.569
O 0.201 1.782 -1.562
Cl -1.300 3.384 -0.203
H 1.023 -2.805 0.266
H 1.918 -2.585 -1.337
H 1.050 -0.290 -1.506
H -0.273 -1.082 1.186